Computed geometry (gas phase, Å, at the energy minimum)

21
C8H9NO3
H -0.89 1.33 2.57
H -1.10 0.06 0.49
H 1.50 1.70 0.60
H 1.16 -1.99 0.75
C -0.68 1.40 -1.15
C -0.22 0.48 -0.01
H 0.92 -2.73 -0.85
H 1.52 -0.33 -1.00
C 0.49 -0.63 -0.78
C 0.65 1.16 1.00
O -0.25 -1.50 -2.94
H 0.09 2.13 -1.41
H 0.62 2.34 2.86
C -0.24 -0.63 -2.12
C -0.81 -2.44 0.28
N -1.88 -2.73 0.61
O 0.96 0.37 2.15
C 0.52 -2.01 -0.14
O -0.89 0.55 -2.28
H -1.61 1.91 -0.95
C 0.14 1.53 2.32
SMILES: N#CC[C@H]1C(=O)OC[C@@H]1[C@H]1CO1